Conformers, computed (isolated molecules, atoms numbered as in the SMILES, hydrogens last, ±0.1 kcal/mol)

O=P(O)(O)OC[SiH3]:

conformer: shape, relative energy (kcal/mol)
- 1: O1-P2-O3-H8 -26°; O1-P2-O4-H9 -25°; O1-P2-O5-C6 -51°; P2-O5-C6-Si7 177°, 0.00
- 2: O1-P2-O3-H8 24°; O1-P2-O4-H9 35°; O1-P2-O5-C6 43°; P2-O5-C6-Si7 79°, 0.80
- 3: O1-P2-O3-H8 45°; O1-P2-O4-H9 22°; O1-P2-O5-C6 -180°; P2-O5-C6-Si7 174°, 1.03
- 4: O1-P2-O3-H8 26°; O1-P2-O4-H9 23°; O1-P2-O5-C6 54°; P2-O5-C6-Si7 -87°, 1.03
- 5: O1-P2-O3-H8 -176°; O1-P2-O4-H9 -29°; O1-P2-O5-C6 -44°; P2-O5-C6-Si7 172°, 1.50

CN(C)c1c[nH]c2cc(C(=O)O)ccc12:

- 1: C1-N2-C4-C5 -9°; C8-C9-C10-O11 0°; C9-C10-O12-H25 -180°, 0.00
- 2: C1-N2-C4-C5 -116°; C8-C9-C10-O11 1°; C9-C10-O12-H25 -180°, 1.99
- 3: C1-N2-C4-C5 -117°; C8-C9-C10-O11 -180°; C9-C10-O12-H25 -180°, 2.10
- 4: C1-N2-C4-C5 -9°; C8-C9-C10-O11 -18°; C9-C10-O12-H25 -6°, 5.46

O=C[C@H](CCF)C(F)F:

- 1: O1-C2-C3-C4 -4°; C2-C3-C4-C5 76°; C3-C4-C5-F6 61°; C2-C3-C7-F8 -59°, 0.00
- 2: O1-C2-C3-C4 -11°; C2-C3-C4-C5 -64°; C3-C4-C5-F6 -65°; C2-C3-C7-F8 -172°, 0.71
- 3: O1-C2-C3-C4 -161°; C2-C3-C4-C5 74°; C3-C4-C5-F6 -58°; C2-C3-C7-F8 -175°, 0.86
- 4: O1-C2-C3-C4 174°; C2-C3-C4-C5 73°; C3-C4-C5-F6 61°; C2-C3-C7-F8 71°, 1.56
- 5: O1-C2-C3-C4 -6°; C2-C3-C4-C5 73°; C3-C4-C5-F6 174°; C2-C3-C7-F8 -60°, 1.80

O=C(O)[C@H]1CC[C@H](Cl)[C@H]([C@@H](O)c2ccc(/C=C/C(F)(F)F)cn2)N1:

- 1: O1-C2-O3-H25 -1°; O1-C2-C4-C5 -126°; C7-C9-C10-O11 38°; C9-C10-O11-H34 155°; C9-C10-C12-C13 26°; C2 on C4 axial; Cl8 on C7 axial; C10 on C9 equatorial; hydrogen bond O11-H···N23 2.01 Å, 0.00
- 2: O1-C2-O3-H25 0°; O1-C2-C4-C5 -117°; C7-C9-C10-O11 44°; C9-C10-O11-H34 104°; C9-C10-C12-C13 79°; C2 on C4 axial; Cl8 on C7 axial; C10 on C9 equatorial; hydrogen bond O11-H···N23 1.96 Å, 0.48
- 3: O1-C2-O3-H25 1°; O1-C2-C4-C5 15°; C7-C9-C10-O11 38°; C9-C10-O11-H34 131°; C9-C10-C12-C13 54°; C2 on C4 axial; Cl8 on C7 axial; C10 on C9 equatorial; hydrogen bond O11-H···N23 1.89 Å, 0.74
- 4: O1-C2-O3-H25 0°; O1-C2-C4-C5 21°; C7-C9-C10-O11 -78°; C9-C10-O11-H34 -12°; C9-C10-C12-C13 -114°; C2 on C4 axial; Cl8 on C7 axial; C10 on C9 equatorial; hydrogen bond O11-H···N24 2.19 Å, 1.43
- 5: O1-C2-O3-H25 0°; O1-C2-C4-C5 -116°; C7-C9-C10-O11 -86°; C9-C10-O11-H34 -74°; C9-C10-C12-C13 -120°; C2 on C4 axial; Cl8 on C7 axial; C10 on C9 equatorial, 3.49

O=C(O)[C@H]1CC[C@H](Cl)[C@H]([C@@H](O)c2ccc(/C=C\C(F)(F)F)cn2)N1:

- 1: O1-C2-O3-H25 0°; O1-C2-C4-C5 -107°; C7-C9-C10-O11 57°; C9-C10-O11-H34 98°; C9-C10-C12-C13 85°; hydrogen bond O11-H···N23 2.03 Å; hydrogen bond N24-H···O1 2.17 Å, 0.00
- 2: O1-C2-O3-H25 1°; O1-C2-C4-C5 -94°; C7-C9-C10-O11 -50°; C9-C10-O11-H34 129°; C9-C10-C12-C13 55°; C2 on C4 equatorial; Cl8 on C7 equatorial; C10 on C9 axial; hydrogen bond O11-H···N23 1.90 Å, 0.03
- 3: O1-C2-O3-H25 1°; O1-C2-C4-C5 -104°; C7-C9-C10-O11 -77°; C9-C10-O11-H34 -28°; C9-C10-C12-C13 -114°; hydrogen bond O11-H···N24 2.12 Å; hydrogen bond N24-H···O1 2.17 Å, 1.68
- 4: O1-C2-O3-H25 -177°; O1-C2-C4-C5 29°; C7-C9-C10-O11 -37°; C9-C10-O11-H34 71°; C9-C10-C12-C13 -143°; C2 on C4 equatorial; Cl8 on C7 equatorial; C10 on C9 axial; hydrogen bond O3-H···N24 2.00 Å, 2.44
- 5: O1-C2-O3-H25 1°; O1-C2-C4-C5 -94°; C7-C9-C10-O11 -51°; C9-C10-O11-H34 -161°; C9-C10-C12-C13 -123°; C2 on C4 equatorial; Cl8 on C7 equatorial; C10 on C9 axial, 3.05

O=C(O)[C@H]1CC[C@@H](Cl)[C@H]([C@H](O)c2ccc(/C=C/C(F)(F)F)cn2)N1:

- 1: O1-C2-O3-H25 -172°; O1-C2-C4-C5 43°; C7-C9-C10-O11 -62°; C9-C10-O11-H34 -39°; C9-C10-C12-C13 174°; C2 on C4 axial; Cl8 on C7 equatorial; C10 on C9 equatorial; hydrogen bond O3-H···N23 1.94 Å; hydrogen bond O11-H···N24 2.26 Å; hydrogen bond N24-H···N23 2.28 Å, 0.00
- 2: O1-C2-O3-H25 -1°; O1-C2-C4-C5 20°; C7-C9-C10-O11 -64°; C9-C10-O11-H34 -35°; C9-C10-C12-C13 122°; C2 on C4 axial; Cl8 on C7 equatorial; C10 on C9 equatorial; hydrogen bond O11-H···N24 2.16 Å, 0.24
- 3: O1-C2-O3-H25 0°; O1-C2-C4-C5 -127°; C7-C9-C10-O11 -64°; C9-C10-O11-H34 -43°; C9-C10-C12-C13 -179°; C2 on C4 axial; Cl8 on C7 equatorial; C10 on C9 equatorial; hydrogen bond O11-H···N24 2.19 Å; hydrogen bond N24-H···N23 2.20 Å, 0.43
- 4: O1-C2-O3-H25 -1°; O1-C2-C4-C5 -135°; C7-C9-C10-O11 -172°; C9-C10-O11-H34 -81°; C9-C10-C12-C13 -113°; C2 on C4 axial; Cl8 on C7 equatorial; C10 on C9 equatorial; hydrogen bond O11-H···N23 2.25 Å, 2.17
- 5: O1-C2-O3-H25 0°; O1-C2-C4-C5 20°; C7-C9-C10-O11 -169°; C9-C10-O11-H34 -85°; C9-C10-C12-C13 -111°; C2 on C4 axial; Cl8 on C7 equatorial; C10 on C9 equatorial; hydrogen bond O11-H···N23 2.20 Å, 2.36